## Calculated reaction enthalpies from bond strengths (isolated molecules, 298.15 K, bond dissociation enthalpies in kJ/mol, ±2 kJ/mol)

N#Cc1cc2ccc(Br)cc2o1 + water (O) -> Oc1cc2ccc(Br)cc2o1 + hydrogen cyanide (C#N): ΔH 41.3 kJ/mol
  broken: C-C in N#Cc1cc2ccc(Br)cc2o1 574.3, O-H in water (O) 496.4
  formed: C-O in Oc1cc2ccc(Br)cc2o1 501.1, C-H in hydrogen cyanide (C#N) 528.3